Relaxed molecules: calculated positions (Å); atoms in the order of the SMILES, hydrogens last

# C[Si](C)(C)C(=O)/C=C\[C@H](O)S(C)(=O)=O

C9 [C@H]: H26, O10, S11 anticlockwise seen from C8
C7=C8 Z: C5 and C9 on the same side

atom x y z
C1 3.33 0.02 -1.72
Si2 1.49 0.19 -1.49
C3 0.96 1.97 -1.56
C4 0.54 -0.88 -2.69
C5 1.08 -0.51 0.26
O6 0.85 -1.71 0.38
C7 1.04 0.42 1.42
C8 0.09 0.49 2.36
C9 -1.15 -0.36 2.43
O10 -1.00 -1.73 2.32
S11 -2.28 0.28 1.13
C12 -3.65 -0.83 1.24
O13 -2.69 1.59 1.53
O14 -1.66 0.08 -0.15
H15 3.89 0.61 -0.98
H16 3.64 -1.02 -1.62
H17 3.63 0.36 -2.71
H18 1.51 2.58 -0.85
H19 1.13 2.38 -2.55
H20 -0.10 2.06 -1.33
H21 -0.52 -0.80 -2.48
H22 0.73 -0.57 -3.72
H23 0.83 -1.92 -2.58
H24 1.84 1.15 1.45
H25 0.16 1.27 3.10
H26 -1.69 -0.15 3.36
H27 -0.27 -1.91 1.68
H28 -4.34 -0.51 0.47
H29 -4.10 -0.73 2.22
H30 -3.30 -1.84 1.06

# CC(C)CN(C=O)Cc1ccco1

atom x y z
C1 0.18 1.78 -2.59
C2 0.10 0.95 -1.32
C3 0.37 1.79 -0.08
C4 -1.28 0.30 -1.25
N5 -1.52 -0.51 -0.07
C6 -2.34 -0.09 0.92
O7 -2.51 -0.69 1.97
C8 -0.79 -1.76 0.13
C9 0.44 -1.60 0.97
C10 0.63 -1.45 2.30
C11 2.04 -1.27 2.49
C12 2.59 -1.32 1.25
O13 1.63 -1.52 0.31
H14 1.16 2.23 -2.70
H15 -0.56 2.59 -2.56
H16 -0.02 1.18 -3.48
H17 0.85 0.16 -1.37
H18 -0.38 2.58 0.02
H19 1.34 2.28 -0.16
H20 0.37 1.19 0.82
H21 -1.44 -0.32 -2.14
H22 -2.05 1.08 -1.26
H23 -2.85 0.85 0.69
H24 -1.46 -2.45 0.63
H25 -0.52 -2.16 -0.84
H26 -0.15 -1.46 3.04
H27 2.56 -1.13 3.41
H28 3.60 -1.24 0.89

# C=CS[C@H](C=C)C1CC1

C4 [C@H]: H13, C5, C7 anticlockwise seen from S3

atom x y z
C1 -0.71 -2.39 -2.39
C2 -0.72 -1.85 -1.17
S3 0.65 -1.92 -0.09
C4 0.42 -0.35 0.83
C5 -0.86 -0.39 1.60
C6 -1.85 0.49 1.49
C7 0.59 0.84 -0.07
C8 1.97 1.33 -0.38
C9 1.06 2.14 0.51
H10 -1.61 -2.40 -2.99
H11 0.18 -2.85 -2.80
H12 -1.62 -1.39 -0.77
H13 1.26 -0.38 1.53
H14 -0.96 -1.23 2.28
H15 -2.75 0.39 2.08
H16 -1.78 1.34 0.82
H17 -0.14 0.91 -0.88
H18 2.79 0.81 0.08
H19 2.16 1.70 -1.38
H20 0.65 3.06 0.13
H21 1.28 2.15 1.57

# CC(C)CC(=O)OC(=O)CN

atom x y z
C1 2.76 2.11 0.82
C2 1.38 1.67 0.36
C3 1.25 1.76 -1.15
C4 1.11 0.24 0.84
C5 -0.31 -0.20 0.63
O6 -1.27 0.52 0.51
O7 -0.41 -1.55 0.65
C8 -1.72 -2.07 0.53
O9 -2.27 -2.51 1.49
C10 -2.22 -2.08 -0.89
N11 -3.55 -2.62 -1.07
H12 2.85 2.08 1.91
H13 2.96 3.13 0.49
H14 3.53 1.47 0.40
H15 0.63 2.31 0.81
H16 1.45 2.78 -1.49
H17 1.98 1.11 -1.64
H18 0.26 1.48 -1.49
H19 1.30 0.15 1.91
H20 1.77 -0.47 0.35
H21 -2.17 -1.06 -1.26
H22 -1.50 -2.66 -1.47
H23 -4.22 -2.05 -0.57
H24 -3.61 -3.54 -0.66

# C=C(/C=C/Cl)NC(C)=O

C3=C4 E: C2 and Cl5 on opposite sides

atom x y z
C1 -0.85 0.42 -2.01
C2 -0.47 -0.29 -0.93
C3 -0.83 -1.70 -0.83
C4 -0.71 -2.46 0.26
Cl5 -1.17 -4.12 0.28
N6 0.27 0.23 0.14
C7 0.54 1.55 0.41
C8 1.36 1.75 1.67
O9 0.15 2.47 -0.27
H10 -0.62 1.46 -2.12
H11 -1.42 -0.09 -2.78
H12 -1.25 -2.14 -1.73
H13 -0.35 -2.11 1.22
H14 0.70 -0.44 0.75
H15 0.70 1.74 2.53
H16 2.11 0.98 1.80
H17 1.84 2.73 1.61

# CC(=O)ONC(=O)NC=O

atom x y z
C1 -2.04 2.20 -0.69
C2 -1.14 1.01 -0.64
O3 -1.41 -0.12 -0.93
O4 0.10 1.40 -0.19
N5 0.96 0.33 0.01
C6 0.60 -0.47 1.07
O7 -0.14 -0.16 1.96
N8 1.26 -1.72 1.07
C9 1.92 -2.34 0.05
O10 2.15 -1.85 -1.04
H11 -1.51 3.07 -1.07
H12 -2.37 2.43 0.32
H13 -2.91 1.98 -1.31
H14 1.22 -0.16 -0.85
H15 1.07 -2.26 1.90
H16 2.24 -3.35 0.32

# NC/C=C(\c1ccccc1)C1CC1

C3=C4 Z: C2 and C5 on the same side

atom x y z
N1 3.21 -0.70 -1.74
C2 2.27 0.37 -1.43
C3 0.89 -0.06 -1.82
C4 -0.17 -0.13 -1.00
C5 -0.07 0.22 0.45
C6 0.30 -0.74 1.39
C7 0.40 -0.41 2.74
C8 0.13 0.89 3.16
C9 -0.24 1.85 2.23
C10 -0.34 1.52 0.88
C11 -1.49 -0.59 -1.51
C12 -2.78 -0.01 -0.98
C13 -2.41 -1.42 -0.65
H14 4.16 -0.42 -1.53
H15 3.01 -1.51 -1.17
H16 2.56 1.24 -2.02
H17 2.28 0.67 -0.38
H18 0.76 -0.35 -2.85
H19 0.51 -1.75 1.06
H20 0.68 -1.17 3.45
H21 0.21 1.14 4.21
H22 -0.45 2.86 2.55
H23 -0.61 2.28 0.16
H24 -1.48 -0.83 -2.56
H25 -2.71 0.72 -0.18
H26 -3.57 0.16 -1.69
H27 -2.10 -1.62 0.36
H28 -2.95 -2.22 -1.13

# CS[C@H](c1ccccc1)c1ccc(Cl)cc1

C3 [C@H]: H20, C4, C10 anticlockwise seen from S2

atom x y z
C1 1.85 0.97 -2.71
S2 2.16 0.68 -0.96
C3 0.45 0.78 -0.34
C4 0.53 0.73 1.17
C5 0.36 -0.45 1.89
C6 0.48 -0.44 3.28
C7 0.77 0.73 3.96
C8 0.94 1.91 3.24
C9 0.83 1.91 1.86
C10 -0.48 -0.26 -0.93
C11 -1.82 0.07 -1.11
C12 -2.73 -0.86 -1.60
C13 -2.29 -2.13 -1.92
Cl14 -3.41 -3.30 -2.55
C15 -0.95 -2.49 -1.76
C16 -0.06 -1.55 -1.27
H17 1.24 0.18 -3.14
H18 1.37 1.94 -2.86
H19 2.82 0.97 -3.20
H20 0.07 1.76 -0.62
H21 0.12 -1.36 1.38
H22 0.34 -1.37 3.83
H23 0.86 0.73 5.04
H24 1.17 2.84 3.76
H25 0.97 2.83 1.30
H26 -2.17 1.06 -0.85
H27 -3.77 -0.60 -1.74
H28 -0.63 -3.48 -2.03
H29 0.99 -1.81 -1.15